**Isomers, calculated (gas phase, 298.15 K)**

**C9H9BrO (±0.9 kJ/mol)**

| isomer | enthalpy above the lowest of these (kJ/mol) |
| --- | --- |
| Cc1ccc([C@H]2O[C@@H]2Br)cc1 | 0.0 |
| Cc1ccc([C@H]2O[C@H]2Br)cc1 | 4.4 |

**C5H14N4O (±1.9 kJ/mol)**

| isomer | enthalpy above the lowest of these (kJ/mol) |
| --- | --- |
| NN[C@H]1CNCN[C@H](O)C1 | 0.0 |
| CO[C@H]1NCNC[C@@H]1NN | 31.5 |
| NN[C@H]1CCN[C@@H](NO)C1 | 110.0 |
| NC[C@H]1NC[C@@H]1NCNO | 141.1 |